## Calculated geometry (isolated molecules, Å, at the energy minimum)

26
C11H12O3
H -3.514 1.099 -1.842
H 3.289 -3.334 0.801
H 0.243 -1.709 1.744
H 2.193 -0.094 -0.772
H 1.799 -3.163 -0.135
C 1.113 0.002 -0.859
H -1.900 4.844 -0.543
H 0.269 3.731 -0.079
H 1.074 -0.118 1.664
C 1.535 -3.897 1.813
C -0.573 3.173 -0.463
C -0.417 1.809 -0.703
C -2.854 3.045 -1.234
C 2.243 -3.043 0.854
O 0.825 1.302 -0.418
O 0.463 -0.985 -0.105
C 0.938 -4.589 2.598
H -3.800 3.523 -1.441
H 0.786 -0.138 -1.888
C -1.787 3.785 -0.728
C -2.690 1.687 -1.462
C -1.477 1.054 -1.194
C 0.966 -1.098 1.206
O 2.240 -1.675 1.236
H 0.415 -5.201 3.290
H -1.380 -0.010 -1.337

Structure: C#CCOCOCOc1ccccc1

27
C13H11ClO2
C 2.981 -3.352 -0.663
H -0.110 4.091 3.525
C 2.494 -2.878 0.547
C -2.217 3.272 0.563
H 2.839 -3.320 -2.802
C 1.434 -1.980 0.542
O -2.568 1.813 -1.246
H -3.249 3.086 0.867
C 2.438 -2.937 -1.875
H -2.233 4.101 -0.143
C 1.391 -2.031 -1.868
C -0.242 -0.567 -0.712
C -1.013 -0.309 0.524
H -2.133 1.132 -1.776
C 0.874 -1.551 -0.662
O -0.512 -0.004 -1.765
H 0.956 -1.682 -2.793
Cl 4.290 -4.479 -0.665
C -0.712 3.857 2.683
H 1.064 -1.601 1.483
H -1.054 -1.102 1.258
C -1.404 3.612 1.727
H 2.940 -3.207 1.473
H -0.680 2.235 -0.518
C -1.694 2.036 -0.157
C -1.662 0.839 0.764
H -2.218 0.923 1.691

Structure: C#CC[C@H](O)/C=C\C(=O)c1ccc(Cl)cc1

34
C11H18O3S2
H 1.287 5.049 1.504
H 2.284 0.337 -0.115
C -0.192 -0.708 -0.767
S 0.387 1.840 -1.768
H -1.176 0.233 -2.441
H 0.362 2.723 1.862
H 0.631 -1.083 -1.381
C -0.840 -3.084 0.007
O 0.837 -4.781 -0.322
C -0.149 4.256 0.455
O 1.070 4.978 0.573
C -0.311 -2.856 1.417
H -0.969 2.311 0.796
C 1.476 0.730 0.505
O 0.165 -3.605 -2.101
H -1.669 -1.992 -1.652
H -0.930 4.714 1.068
H 0.801 -4.208 -2.506
C -1.277 -1.780 -0.657
H -2.106 -1.374 -0.068
S 1.121 -1.761 1.427
H -0.445 4.343 -0.589
C -0.795 0.513 -1.458
C 0.379 -0.328 0.599
H -1.641 0.892 -0.879
C 0.011 2.793 0.826
H 1.883 0.906 1.504
H -1.722 -3.732 0.082
C 1.006 2.061 -0.075
H -1.098 -2.432 2.042
H 0.021 -3.793 1.858
H 1.877 2.706 -0.201
H -0.435 0.036 1.237
C 0.156 -3.906 -0.786

Structure: O=C(O)[C@H]1CS[C@H]2C[C@H](CCO)SC[C@@H]2C1

34
C11H18O3S2
H 3.258 1.499 -1.938
H -3.816 -2.529 0.563
H 0.078 -0.928 3.719
C 2.364 1.077 -2.403
H 2.737 0.127 0.064
S 0.849 -1.779 1.611
H -1.280 0.925 2.592
H 2.792 2.168 -4.203
O -3.406 -1.758 0.976
C -1.681 -1.152 2.503
C -1.123 -0.287 -0.653
C -0.643 0.365 0.636
H -2.185 -0.108 -0.810
C 0.786 -0.085 0.967
C 1.714 -0.077 -0.260
S -0.271 0.430 -2.094
H 1.160 1.913 -0.856
C 1.935 1.964 -3.565
H 1.185 1.452 -4.172
H 1.185 0.584 1.734
H 1.719 -1.067 -0.727
C -1.604 0.218 1.823
O 1.446 3.227 -3.136
H -0.382 -2.613 3.426
C -0.316 -1.624 2.977
C 1.305 0.934 -1.318
H -2.320 -1.025 3.386
H -0.955 -1.364 -0.631
H 2.623 0.089 -2.793
H -0.596 1.442 0.445
H 0.539 3.100 -2.847
H -2.600 0.528 1.511
O -2.121 -3.409 1.765
C -2.379 -2.237 1.712

Structure: O=C(O)[C@H]1CS[C@H]2C[C@@H](CCO)SC[C@H]2C1

30
C10H13FN4OS
H 1.897 2.590 -1.993
H 0.141 0.795 0.835
H -0.714 -0.605 -2.539
C 1.202 0.646 0.623
C -3.254 -1.206 1.575
H 0.708 -1.172 -0.523
H 0.297 2.663 -1.272
S -1.850 1.000 -1.197
C 0.909 0.637 -1.781
N -1.658 -1.593 -0.513
N 1.348 -0.780 2.637
C -0.520 0.437 -2.293
H 2.893 1.852 0.057
H -0.662 1.033 -3.194
H -3.918 -1.050 2.416
N -2.740 -2.430 1.428
H -1.534 -3.530 0.168
F 2.629 -0.633 -0.763
C 1.287 -0.257 -0.600
C 1.858 0.073 1.836
N -3.024 -0.159 0.796
H 1.563 0.351 -2.607
H 1.571 2.803 0.734
C -1.964 -2.554 0.356
H 2.865 0.369 2.099
H -0.216 -1.757 2.920
O 0.051 -1.146 2.228
C 1.808 1.950 0.101
C -2.191 -0.407 -0.223
C 1.219 2.080 -1.312

Structure: O/N=C\[C@H]1CC[C@H](CSc2ncncn2)[C@H]1F

30
C10H13FN4OS
C 1.804 -0.835 -0.222
C -3.082 -1.562 0.497
O -2.379 0.538 0.592
C -0.140 -1.371 -1.798
H -2.128 -2.150 -2.335
H 1.482 3.745 -1.217
H 2.325 -0.295 -1.009
H -0.664 -1.085 1.501
C 2.185 1.570 1.050
H -1.809 -3.089 -0.179
C 0.306 -0.801 -0.451
C -1.652 -1.485 -1.618
C -1.811 -1.999 -0.167
F 0.181 -2.785 0.868
H 2.624 4.310 2.688
H -3.859 -2.290 0.694
S 2.312 -0.135 1.366
C 2.390 3.647 1.865
H -0.042 0.230 -0.389
N 2.483 2.347 2.103
C 1.771 3.343 -0.254
N 2.036 4.218 0.710
H 0.143 -0.736 -2.635
H -2.750 1.358 0.924
C -0.508 -1.602 0.560
H 0.305 -2.357 -1.951
N -3.406 -0.384 0.866
N 1.825 2.016 -0.156
H 2.168 -1.860 -0.193
H -2.108 -0.500 -1.710

Structure: O/N=C\[C@H]1CC[C@H](CSc2ncncn2)[C@@H]1F